Calculated bonds broken and formed (isolated molecules, 298.15 K, bond dissociation enthalpies in kcal/mol, ±0.5 kcal/mol)

C#Cc1ccnc(C2CC2)c1 + hydrogen sulfide (S) → mercaptocyclopropane (SC1CC1) + (4-pyridyl)acetylene (C#Cc1ccncc1)
Broken: C-C in C#Cc1ccnc(C2CC2)c1 109.7, S-H in hydrogen sulfide (S) 90.9
Formed: C-S in mercaptocyclopropane (SC1CC1) 83.5, C-H in (4-pyridyl)acetylene (C#Cc1ccncc1) 107.6
ΔH = 200.6 - 191.1 = 9.5 kcal/mol

C#Cc1ccnc(CC)c1 + methane (C) → propane (CCC) + (4-pyridyl)acetylene (C#Cc1ccncc1)
Broken: C-C in C#Cc1ccnc(CC)c1 99.4, C-H in methane (C) 104.7
Formed: C-C in propane (CCC) 89.0, C-H in (4-pyridyl)acetylene (C#Cc1ccncc1) 107.6
ΔH = 204.1 - 196.6 = 7.5 kcal/mol